# Bonds broken and formed (computed, isolated molecules, 298.15 K, bond dissociation enthalpies in kJ/mol, from a machine-learned potential, ±2 kJ/mol)

CC(C)C1CCC(Cl)CC1 + ClCl -> CCl + CC(Cl)C1CCC(Cl)CC1: ΔH -99.3 kJ/mol
  broken: C-C in CC(C)C1CCC(Cl)CC1 364.1, Cl-Cl in ClCl 242.0
  formed: C-Cl in CCl 349.7, C-Cl in CC(Cl)C1CCC(Cl)CC1 355.7